Molecules in contact (computed, isolated molecules, best geometry found, against the relaxed molecules far apart, from a machine-learned potential, ±0.1 kcal/mol)

| pair | interaction energy (kcal/mol) |
| --- | --- |
| CC[C@@H](C)OC with Fc1ccccc1 | -2.9 |